Computed proton affinities of O=C(O)C1CCN(Cl)C1 (gas phase, 298.15 K, machine-learned potential, ±0.5 kcal/mol)

ion formed	atom	proton affinity (kcal/mol)
O=C(O)C1CC[NH+](Cl)C1	N	216.1